Isomers, computed (isolated molecules, 298.15 K)

C12H17BFNO3 (±0.012 eV):

| isomer | relative enthalpy (eV) |
| --- | --- |
| CCOc1cccc2c1[C@@H](C)N[C@@H](F)[C@H]2B(O)O | 0.307 |
| CCOc1cccc2c1[C@@H](C)N[C@H](F)[C@@H]2B(O)O | 0.137 |
| CCOc1cccc2c1[C@@H](C)N[C@H](F)[C@H]2B(O)O | 0.002 |
| CCOc1cccc2c1[C@@H](C)N[C@@H](F)[C@@H]2B(O)O | 0.000 |

C12H7N3OS (±0.03 eV):

| isomer | relative enthalpy (eV) |
| --- | --- |
| O=C(c1ccsc1)c1cc2ncccc2nn1 | 1.090 |
| O=C(c1ccccc1)c1nc2nccnc2s1 | 0.000 |

C10H12F3NO2 (±0.03 eV):

| isomer | relative enthalpy (eV) |
| --- | --- |
| CC(C)c1c(NO)cccc1OC(F)(F)F | 0.587 |
| COc1ccc(OC(F)(F)F)c(N(C)C)c1 | 0.000 |

C7H12N2 (±0.008 eV):

| isomer | relative enthalpy (eV) |
| --- | --- |
| CN[C@@H]1CCC[C@H]1C#N | 0.019 |
| CN[C@@H]1CCC[C@@H]1C#N | 0.000 |